**Reaction energies (calculated, isolated molecules, 298.15 K, machine-learned potential, ±0.6 kcal/mol)**

reaction: type; reaction enthalpy (kcal/mol); ΔG (kcal/mol)
OCc1cc(F)no1 + ClCl -> OC(Cl)c1cc(F)no1 + Cl: chlorination of a saturated carbon; -30.2; -29.2
OCc1cc(F)no1 + ClCl -> OCc1onc(F)c1Cl + Cl: chlorination of the aromatic ring; -23.4; -22.8
OCc1cc(F)no1 + C -> CO + Cc1cc(F)no1: exchange of groups with methane; 1.8; 0.0
OCc1cc(F)no1 -> O=Cc1cc(F)no1 + [H][H]: loss of hydrogen from the alcohol; 18.5; 10.4
OCc1cc(O)on1 -> O=Cc1cc(O)on1 + [H][H]: loss of hydrogen from the alcohol; 17.7; 9.6
OCc1cc(O)on1 + O[N+](=O)[O-] -> O=[N+]([O-])c1c(CO)noc1O + O: nitration of the aromatic ring with nitric acid; -31.8; -28.8
OCc1cc(O)on1 + ClCl -> OCc1noc(O)c1Cl + Cl: chlorination of the aromatic ring; -23.5; -22.7
OCc1cc(O)on1 + C -> CO + Cc1cc(O)on1: exchange of groups with methane; 3.2; 1.5